Conformers (calculated, gas phase, atoms numbered as in the SMILES, hydrogens last, machine-learned potential, ±0.1 kcal/mol)

N#C[C@@](O)(c1cccs1)[C@@]1(F)NCCCO[C@H]2NSC[C@]21C(F)F

{"conformer": "1", "shape": "C2-C3-O4-H25 76°; C2-C3-C5-C6 24°; C2-C3-C10-F11 175°; C20-C21-C22-F23 -52°; hydrogen bond N12-H···O16 2.08 Å", "delta_e_kcal_per_mol": 0.00}
{"conformer": "2", "shape": "C2-C3-O4-H25 60°; C2-C3-C5-C6 26°; C2-C3-C10-F11 171°; C20-C21-C22-F23 39°; hydrogen bond N12-H···O16 2.08 Å", "delta_e_kcal_per_mol": 0.74}
{"conformer": "3", "shape": "C2-C3-O4-H25 -171°; C2-C3-C5-C6 12°; C2-C3-C10-F11 43°; C20-C21-C22-F23 -164°; hydrogen bond O4-H···N12 2.07 Å; hydrogen bond N12-H···O16 2.18 Å", "delta_e_kcal_per_mol": 1.04}
{"conformer": "4", "shape": "C2-C3-O4-H25 64°; C2-C3-C5-C6 -153°; C2-C3-C10-F11 171°; C20-C21-C22-F23 39°; hydrogen bond N12-H···O16 2.09 Å", "delta_e_kcal_per_mol": 1.47}
{"conformer": "5", "shape": "C2-C3-O4-H25 176°; C2-C3-C5-C6 -171°; C2-C3-C10-F11 43°; C20-C21-C22-F23 -72°; hydrogen bond N12-H···O16 2.10 Å", "delta_e_kcal_per_mol": 3.40}

N#C[C@@](O)(c1nnns1)[C@@H]1C[C@@H](N)NN1

{"conformer": "1", "shape": "C2-C3-O4-H16 97°; C2-C3-C5-N6 -107°; C2-C3-C10-C11 59°; C11-C12-N13-H21 177°; hydrogen bond O4-H···N6 2.10 Å", "delta_e_kcal_per_mol": 0.00}
{"conformer": "2", "shape": "C2-C3-O4-H16 -73°; C2-C3-C5-N6 72°; C2-C3-C10-C11 -168°; C11-C12-N13-H21 175°", "delta_e_kcal_per_mol": 1.89}
{"conformer": "3", "shape": "C2-C3-O4-H16 -165°; C2-C3-C5-N6 113°; C2-C3-C10-C11 -66°; C11-C12-N13-H21 176°; hydrogen bond N14-H···N6 2.28 Å", "delta_e_kcal_per_mol": 3.21}
{"conformer": "4", "shape": "C2-C3-O4-H16 -91°; C2-C3-C5-N6 66°; C2-C3-C10-C11 173°; C11-C12-N13-H21 62°", "delta_e_kcal_per_mol": 4.92}

N#C[C@@](O)(c1nnns1)[C@H]1C[C@@H](N)NN1

{"conformer": "1", "shape": "C2-C3-O4-H16 -81°; C2-C3-C5-N6 51°; C2-C3-C10-C11 -45°; C11-C12-N13-H21 180°", "delta_e_kcal_per_mol": 0.00}
{"conformer": "2", "shape": "C2-C3-O4-H16 -109°; C2-C3-C5-N6 -168°; C2-C3-C10-C11 63°; C11-C12-N13-H21 -76°; hydrogen bond O4-H···N13 1.75 Å", "delta_e_kcal_per_mol": 1.42}
{"conformer": "3", "shape": "C2-C3-O4-H16 -75°; C2-C3-C5-N6 61°; C2-C3-C10-C11 -48°; C11-C12-N13-H21 -166°", "delta_e_kcal_per_mol": 1.63}
{"conformer": "4", "shape": "C2-C3-O4-H16 98°; C2-C3-C5-N6 -109°; C2-C3-C10-C11 177°; C11-C12-N13-H21 -169°; hydrogen bond O4-H···N6 2.11 Å", "delta_e_kcal_per_mol": 1.67}
{"conformer": "5", "shape": "C2-C3-O4-H16 -162°; C2-C3-C5-N6 86°; C2-C3-C10-C11 49°; C11-C12-N13-H21 -168°", "delta_e_kcal_per_mol": 2.36}

N#C[C@@](O)(c1nnon1)C(F)(F)F

{"conformer": "1", "shape": "C2-C3-O4-H14 166°; C2-C3-C5-N6 -153°; C2-C3-C10-F11 59°", "delta_e_kcal_per_mol": 0.00}
{"conformer": "2", "shape": "C2-C3-O4-H14 -59°; C2-C3-C5-N6 39°; C2-C3-C10-F11 -55°", "delta_e_kcal_per_mol": 1.00}
{"conformer": "3", "shape": "C2-C3-O4-H14 85°; C2-C3-C5-N6 -97°; C2-C3-C10-F11 -176°; hydrogen bond O4-H···N6 2.25 Å", "delta_e_kcal_per_mol": 1.00}

N#C[C@@H](O)[C@@](C#N)(Oc1nsc(C(F)F)n1)C(N)N

{"conformer": "1", "shape": "C2-C3-O4-H21 69°; C2-C3-C5-C6 72°; C3-C5-O8-C9 -60°; C5-O8-C9-N10 -3°; S11-C12-C13-F14 -102°; hydrogen bond O4-H···N18 1.95 Å", "delta_e_kcal_per_mol": 0.00}
{"conformer": "2", "shape": "C2-C3-O4-H21 67°; C2-C3-C5-C6 -146°; C3-C5-O8-C9 -65°; C5-O8-C9-N10 -168°; S11-C12-C13-F14 0°; hydrogen bond O4-H···N16 2.01 Å", "delta_e_kcal_per_mol": 1.88}
{"conformer": "3", "shape": "C2-C3-O4-H21 67°; C2-C3-C5-C6 -146°; C3-C5-O8-C9 -67°; C5-O8-C9-N10 -169°; S11-C12-C13-F14 0°; hydrogen bond O4-H···N16 2.01 Å", "delta_e_kcal_per_mol": 3.27}
{"conformer": "4", "shape": "C2-C3-O4-H21 74°; C2-C3-C5-C6 -158°; C3-C5-O8-C9 -75°; C5-O8-C9-N10 -158°; S11-C12-C13-F14 -114°; hydrogen bond O4-H···N16 1.90 Å", "delta_e_kcal_per_mol": 4.15}
{"conformer": "5", "shape": "C2-C3-O4-H21 179°; C2-C3-C5-C6 -80°; C3-C5-O8-C9 52°; C5-O8-C9-N10 -170°; S11-C12-C13-F14 -5°; hydrogen bond O4-H···N19 1.98 Å", "delta_e_kcal_per_mol": 4.72}

N#C[C@@H](O)[C@](C#N)(Oc1nsc(C(F)F)n1)C(N)N

{"conformer": "1", "shape": "C2-C3-O4-H21 73°; C2-C3-C5-C6 -177°; C3-C5-O8-C9 70°; C5-O8-C9-N10 -7°; S11-C12-C13-F14 64°; hydrogen bond O4-H···N18 1.91 Å", "delta_e_kcal_per_mol": 0.00}
{"conformer": "2", "shape": "C2-C3-O4-H21 73°; C2-C3-C5-C6 -176°; C3-C5-O8-C9 76°; C5-O8-C9-N10 164°; S11-C12-C13-F14 107°; hydrogen bond O4-H···N18 1.92 Å", "delta_e_kcal_per_mol": 0.59}
{"conformer": "3", "shape": "C2-C3-O4-H21 59°; C2-C3-C5-C6 145°; C3-C5-O8-C9 66°; C5-O8-C9-N10 170°; S11-C12-C13-F14 7°; hydrogen bond O4-H···N18 2.04 Å", "delta_e_kcal_per_mol": 2.46}
{"conformer": "4", "shape": "C2-C3-O4-H21 57°; C2-C3-C5-C6 43°; C3-C5-O8-C9 56°; C5-O8-C9-N10 94°; S11-C12-C13-F14 121°; hydrogen bond O4-H···N16 2.02 Å; hydrogen bond N18-H···O4 2.27 Å", "delta_e_kcal_per_mol": 4.12}
{"conformer": "5", "shape": "C2-C3-O4-H21 93°; C2-C3-C5-C6 165°; C3-C5-O8-C9 64°; C5-O8-C9-N10 0°; S11-C12-C13-F14 102°; hydrogen bond O4-H···N19 1.87 Å", "delta_e_kcal_per_mol": 5.34}